Bond strengths (calculated, gas phase, 298.15 K, some bonds left out, ±0.019 eV)

CC(C)CN=CCO:

bond: radicals formed | bond dissociation enthalpy (eV)
C-C: [CH3] (methyl radical) + C[CH]CN=CCO | 3.898
C-C: C[CH]C (isopropyl radical) + [CH2]N=CCO | 3.389
C-N: [CH2]C(C)C + [N]=CCO | 3.453
C-C: [CH]=NCC(C)C + [CH2]O | 3.866
C-O: [CH2]C=NCC(C)C + [OH] (hydroxyl radical) | 3.690
C-H: [CH2]C(C)CN=CCO + [H] (hydrogen atom) | 4.439
C-H: C[C](C)CN=CCO + [H] (hydrogen atom) | 4.259
C-H: CC(C)[CH]N=CCO + [H] (hydrogen atom) | 3.822
C-H: CC(C)CN=[C]CO + [H] (hydrogen atom) | 4.291
C-H: CC(C)CN=C[CH]O + [H] (hydrogen atom) | 3.431
O-H: CC(C)CN=CC[O] + [H] (hydrogen atom) | 4.724

C1CC1C1NC1C1CO1:

C-C: [CH]1CC1 + [CH]1NC1C1CO1 | 4.636
C-C: [CH]1NC1C1CC1 + [CH]1CO1 | 4.514
C-H: [CH]1CC1C1NC1C1CO1 + [H] (hydrogen atom) | 4.764
C-H: C1C[C]1C1NC1C1CO1 + [H] (hydrogen atom) | 4.601
C-H: C1CC1[C]1NC1C1CO1 + [H] (hydrogen atom) | 4.512
N-H: C1CC1C1[N]C1C1CO1 + [H] (hydrogen atom) | 4.255
C-H: C1OC1[C]1NC1C1CC1 + [H] (hydrogen atom) | 4.472
C-H: C1O[C]1C1NC1C1CC1 + [H] (hydrogen atom) | 4.504
C-H: [CH]1OC1C1NC1C1CC1 + [H] (hydrogen atom) | 4.575

OCC1CN=NN1:

C-O: [OH] (hydroxyl radical) + [CH2]C1CN=NN1 | 4.126
C-C: [CH2]O + [CH]1CN=NN1 | 3.446
O-H: [O]CC1CN=NN1 + [H] (hydrogen atom) | 4.574
C-H: O[CH]C1CN=NN1 + [H] (hydrogen atom) | 4.089
C-H: OC[C]1CN=NN1 + [H] (hydrogen atom) | 3.989
C-H: OCC1[CH]N=NN1 + [H] (hydrogen atom) | 3.627
N-H: OCC1CN=N[N]1 + [H] (hydrogen atom) | 4.022

O=C1NCC1Cl:

C-Cl: O=C1[CH]CN1 + [Cl] (chlorine atom) | 3.560
N-H: O=C1[N]CC1Cl + [H] (hydrogen atom) | 4.705
C-H: O=C1N[CH]C1Cl + [H] (hydrogen atom) | 4.250
C-H: O=C1NC[C]1Cl + [H] (hydrogen atom) | 4.169

CC(=O)NCO[SiH3]:

C-C: [CH3] (methyl radical) + O=[C]NCO[SiH3] | 3.861
C-N: C[C]=O (acetyl radical) + [NH]CO[SiH3] | 4.141
C-N: CC([NH])=O + [CH2]O[SiH3] | 4.142
C-O: [CH2]NC(C)=O + [O][SiH3] | 3.993
O-Si: CC(=O)NC[O] + [SiH3] | 4.839
C-H: [CH2]C(=O)NCO[SiH3] + [H] (hydrogen atom) | 4.193
N-H: CC(=O)[N]CO[SiH3] + [H] (hydrogen atom) | 4.659
C-H: CC(=O)N[CH]O[SiH3] + [H] (hydrogen atom) | 4.052
Si-H: CC(=O)NCO[SiH2] + [H] (hydrogen atom) | 3.953

CC(=O)C(=O)CS:

C-C: [CH3] (methyl radical) + O=[C]C(=O)CS | 3.739
C-C: C[C]=O (acetyl radical) + O=[C]CS | 3.201
C-C: CC(=O)[C]=O + [CH2]S | 3.339
C-S: [CH2]C(=O)C(C)=O + [SH] (sulfanyl radical) | 2.896
C-H: [CH2]C(=O)C(=O)CS + [H] (hydrogen atom) | 4.127
C-H: CC(=O)C(=O)[CH]S + [H] (hydrogen atom) | 3.440
S-H: CC(=O)C(=O)C[S] + [H] (hydrogen atom) | 3.801

CS(=O)(=O)C1CCNC1:

C-S: [CH3] (methyl radical) + O=[S](=O)C1CCNC1 | 3.107
C-S: C[S](=O)=O + [CH]1CCNC1 | 3.086
C-H: CS(=O)(=O)[C]1CCNC1 + [H] (hydrogen atom) | 4.257
C-H: CS(=O)(=O)C1[CH]CNC1 + [H] (hydrogen atom) | 4.193
C-H: CS(=O)(=O)C1C[CH]NC1 + [H] (hydrogen atom) | 3.957
N-H: CS(=O)(=O)C1CC[N]C1 + [H] (hydrogen atom) | 4.050
C-H: CS(=O)(=O)C1[CH]NCC1 + [H] (hydrogen atom) | 3.836

COC(=O)CCl:

C-O: [CH3] (methyl radical) + [O]C(=O)CCl | 3.834
C-O: C[O] (methoxy radical) + O=[C]CCl | 4.276
C-C: CO[C]=O + [CH2]Cl | 3.805
C-Cl: [CH2]C(=O)OC + [Cl] (chlorine atom) | 3.305
C-H: [CH2]OC(=O)CCl + [H] (hydrogen atom) | 4.330
C-H: COC(=O)[CH]Cl + [H] (hydrogen atom) | 3.969